# Calculated bonds broken and formed (isolated molecules, 298.15 K, bond dissociation enthalpies in kJ/mol, from a machine-learned potential, ±2 kJ/mol)

CC(C)CN(C)C(=O)C[N+](=O)[O-] + hydrogen chloride (Cl) → O=C(Cl)C[N+](=O)[O-] + CNCC(C)C; broken C-N in CC(C)CN(C)C(=O)C[N+](=O)[O-] 386, Cl-H in hydrogen chloride (Cl) 431; formed C-Cl in O=C(Cl)C[N+](=O)[O-] 345, N-H in CNCC(C)C 391; ΔH 817 - 736 = 81 kJ/mol

O=[N+]([O-])c1cocc1CO + hydrogen peroxide (OO) → O=[N+]([O-])c1cocc1O + OCO; broken C-C in O=[N+]([O-])c1cocc1CO 463, O-O in hydrogen peroxide (OO) 210; formed C-O in O=[N+]([O-])c1cocc1O 498, C-O in OCO 413; ΔH 673 - 911 = -238 kJ/mol

Cc1ccc(CC(=O)N(C)CN)cc1 + hydrogen fluoride (F) → NCF + CNC(=O)Cc1ccc(C)cc1; broken C-N in Cc1ccc(CC(=O)N(C)CN)cc1 362, F-H in hydrogen fluoride (F) 570; formed C-F in NCF 475, N-H in CNC(=O)Cc1ccc(C)cc1 451; ΔH 932 - 926 = 6 kJ/mol